# Conformers, computed (gas phase, atoms numbered as in the SMILES, hydrogens last, ±0.1 kcal/mol)

## CC(=O)[C@]1(O[C@@H]2CCOO2)CC[C@H](F)CN1

conformer: shape, energy above the lowest (kcal/mol)
1: C1-C2-C4-O5 79°; C2-C4-O5-C6 67°; C4-O5-C6-C7 -167°; C2 on C4 equatorial; O5 on C4 axial; F14 on C13 axial, 0.00
2: C1-C2-C4-O5 -150°; C2-C4-O5-C6 43°; C4-O5-C6-C7 158°; C2 on C4 equatorial; O5 on C4 axial; F14 on C13 axial; hydrogen bond N16-H···O10 2.30 Å, 0.63
3: C1-C2-C4-O5 -69°; C2-C4-O5-C6 -51°; C4-O5-C6-C7 -171°; C2 on C4 equatorial; O5 on C4 axial; F14 on C13 axial, 3.24
4: C1-C2-C4-O5 38°; C2-C4-O5-C6 151°; C4-O5-C6-C7 180°; hydrogen bond N16-H···O3 2.10 Å, 3.53
5: C1-C2-C4-O5 54°; C2-C4-O5-C6 57°; C4-O5-C6-C7 63°; C2 on C4 equatorial; O5 on C4 axial; F14 on C13 axial, 3.86

## CC(=O)[C@]1(O[C@H]2CNCOC[C@H]3CCC[C@@H]32)C[C@@H](F)CS1

1: C1-C2-C4-O5 -42°; C2-C4-O5-C6 179°; C4-O5-C6-C7 102°, 0.00
2: C1-C2-C4-O5 -40°; C2-C4-O5-C6 168°; C4-O5-C6-C7 98°, 1.67
3: C1-C2-C4-O5 -45°; C2-C4-O5-C6 148°; C4-O5-C6-C7 62°, 2.02
4: C1-C2-C4-O5 -46°; C2-C4-O5-C6 -85°; C4-O5-C6-C7 73°, 2.82
5: C1-C2-C4-O5 -51°; C2-C4-O5-C6 -179°; C4-O5-C6-C7 103°, 3.98

## CC(=O)[C@]1(O[C@H]2CNCOC[C@@H]3CCC[C@H]32)C[C@H](F)CS1

1: C1-C2-C4-O5 -178°; C2-C4-O5-C6 69°; C4-O5-C6-C7 105°, 0.00
2: C1-C2-C4-O5 -113°; C2-C4-O5-C6 44°; C4-O5-C6-C7 79°, 0.53
3: C1-C2-C4-O5 -39°; C2-C4-O5-C6 175°; C4-O5-C6-C7 96°, 0.81
4: C1-C2-C4-O5 -37°; C2-C4-O5-C6 -180°; C4-O5-C6-C7 109°, 2.02
5: C1-C2-C4-O5 -50°; C2-C4-O5-C6 -87°; C4-O5-C6-C7 64°, 2.93

## CC(=O)[C@]12NC[C@H]1CS[C@H](Br)C[C@@](OCCF)(C(C)=O)N2

1: C1-C2-C4-N5 134°; C12-C13-O14-C15 170°; C13-O14-C15-C16 172°; O14-C15-C16-F17 174°; C12-C13-C18-C19 -50°, 0.00
2: C1-C2-C4-N5 139°; C12-C13-O14-C15 173°; C13-O14-C15-C16 -174°; O14-C15-C16-F17 -66°; C12-C13-C18-C19 -50°, 0.11
3: C1-C2-C4-N5 -51°; C12-C13-O14-C15 -180°; C13-O14-C15-C16 -93°; O14-C15-C16-F17 -57°; C12-C13-C18-C19 -54°, 1.63
4: C1-C2-C4-N5 -53°; C12-C13-O14-C15 0°; C13-O14-C15-C16 91°; O14-C15-C16-F17 60°; C12-C13-C18-C19 -78°, 4.18
5: C1-C2-C4-N5 133°; C12-C13-O14-C15 162°; C13-O14-C15-C16 36°; O14-C15-C16-F17 -76°; C12-C13-C18-C19 -78°, 4.85

## CC(=O)[C@]12NC[C@@H]1CS[C@H](Br)C[C@](OCCF)(C(C)=O)N2

1: C1-C2-C4-N5 54°; C12-C13-O14-C15 -177°; C13-O14-C15-C16 143°; O14-C15-C16-F17 172°; C12-C13-C18-C19 -78°; hydrogen bond N21-H···O3 2.07 Å, 0.00
2: C1-C2-C4-N5 -35°; C12-C13-O14-C15 171°; C13-O14-C15-C16 179°; O14-C15-C16-F17 178°; C12-C13-C18-C19 40°, 0.97
3: C1-C2-C4-N5 -36°; C12-C13-O14-C15 -71°; C13-O14-C15-C16 173°; O14-C15-C16-F17 71°; C12-C13-C18-C19 20°, 2.60
4: C1-C2-C4-N5 -36°; C12-C13-O14-C15 -72°; C13-O14-C15-C16 180°; O14-C15-C16-F17 -71°; C12-C13-C18-C19 18°, 3.41
5: C1-C2-C4-N5 -79°; C12-C13-O14-C15 99°; C13-O14-C15-C16 -162°; O14-C15-C16-F17 69°; C12-C13-C18-C19 165°, 5.80

## CC(=O)C1(OCN2CCCC2)CCCCC1

1: C1-C2-C4-O5 59°; C2-C4-O5-C6 63°; C4-O5-C6-N7 -64°; O5-C6-N7-C8 135°; C2 on C4 axial; O5 on C4 equatorial, 0.00
2: C1-C2-C4-O5 -42°; C2-C4-O5-C6 -69°; C4-O5-C6-N7 169°; O5-C6-N7-C8 62°; C2 on C4 axial; O5 on C4 equatorial, 1.22
3: C1-C2-C4-O5 168°; C2-C4-O5-C6 -68°; C4-O5-C6-N7 162°; O5-C6-N7-C8 60°; C2 on C4 equatorial; O5 on C4 axial, 1.60
4: C1-C2-C4-O5 64°; C2-C4-O5-C6 69°; C4-O5-C6-N7 93°; O5-C6-N7-C8 -177°; C2 on C4 axial; O5 on C4 equatorial, 2.05